Calculated bonds broken and formed (gas phase, 298.15 K, bond dissociation enthalpies in kJ/mol, ±2 kJ/mol)

Nc1ccc(C2CS2)cc1 + hydrogen chloride, Cl → NCl + c1ccc(C2CS2)cc1: ΔH 140 kJ/mol
  broken: N-C in Nc1ccc(C2CS2)cc1 437, Cl-H in hydrogen chloride, Cl 431
  formed: N-Cl in NCl 256, C-H in c1ccc(C2CS2)cc1 472